Geometry and vibrations, calculated (gas phase, Å, at the energy minimum)

CCO[C@@H]1CCCC[C@@H](NS(=O)(=O)[C@@H]2C[C@H]2C(C)(C)C)C1, C16H31NO3S:

52
C16H31NO3S
C 2.987 0.618 -1.074
H -1.474 2.933 0.967
H -3.858 1.726 0.430
C 2.313 -1.844 -1.763
O 3.197 3.039 -0.182
H 4.467 -0.067 -2.552
H -4.186 -0.289 5.106
H 1.957 -3.619 -2.955
C -2.027 0.192 1.685
H -0.222 1.023 2.467
N 1.254 1.759 0.568
H 3.570 0.244 -0.246
H -4.148 -0.747 2.662
C -0.543 0.510 1.557
H 2.784 -2.322 -3.827
H 4.462 -2.179 -1.920
H -0.007 -0.439 1.530
H 0.239 -1.810 -1.118
C -0.137 1.343 0.345
H -2.074 -0.648 -0.307
C -2.737 -0.091 0.362
H -0.501 3.291 -0.456
H -0.109 0.698 -0.536
H -2.716 3.006 -1.263
H 1.138 -3.229 -0.576
C 2.317 -0.345 -2.015
C -1.080 2.512 0.036
C -3.295 -1.026 3.289
O 1.427 2.497 -1.843
O -2.087 -0.935 2.552
C 1.209 -2.155 -0.754
H 3.340 1.234 -3.173
H 1.384 0.026 -2.426
C 2.009 -2.538 -3.091
S 2.216 2.138 -0.700
H 1.399 2.422 1.318
C -3.269 1.174 -0.310
H 3.897 -1.912 -0.263
H -2.539 1.035 2.164
H -3.579 -0.751 0.576
H -1.765 1.634 -1.781
C 3.512 0.430 -2.474
C -2.216 2.105 -0.902
C -3.257 -0.179 4.547
H -3.132 0.877 4.310
H 1.409 -1.664 0.199
H 1.054 -2.201 -3.496
H -3.410 -2.078 3.547
H -3.963 0.892 -1.103
H 3.577 -3.439 -1.072
H -2.429 -0.488 5.181
C 3.643 -2.362 -1.223

Harmonic vibrations (cm^-1): 10, 25, 26, 44, 63, 80, 82, 93, 122, 136, 169, 191, 217, 223, 232, 241, 248, 269, 274, 281, 282, 296, 314, 337, 342, 359, 364, 390, 404, 426, 439, 467, 472, 478, 499, 527, 529, 557, 597, 612, 720, 754, 799, 810, 817, 849, 851, 862, 897, 910, 920, 935, 944, 949, 952, 961, 965, 978, 1017, 1023, 1023, 1047, 1056, 1058, 1074, 1079, 1093, 1108, 1108, 1122, 1140, 1152, 1159, 1165, 1179, 1202, 1210, 1221, 1224, 1240, 1254, 1260, 1286, 1294, 1302, 1311, 1315, 1332, 1336, 1358, 1375, 1376, 1388, 1392, 1395, 1399, 1403, 1404, 1406, 1416, 1418, 1425, 1434, 1459, 1482, 1486, 1489, 1490, 1491, 1495, 1495, 1496, 1498, 1502, 1505, 1510, 1516, 1519, 1526, 2987, 3012, 3013, 3015, 3021, 3024, 3026, 3029, 3035, 3036, 3041, 3061, 3068, 3075, 3080, 3090, 3096, 3098, 3103, 3106, 3106, 3107, 3111, 3114, 3117, 3130, 3144, 3155, 3203, 3249, 3563
Zero-point energy: 12.618 eV
Entropy at 298.15 K (vibrations below 60 cm^-1 counted as 60): 665.4 J/(mol K)
Rotational constants (GHz): 0.376, 0.170, 0.144

CCO[C@@H]1CCCC[C@H](NS(=O)(=O)[C@@H]2C[C@@H]2C(C)(C)C)C1, C16H31NO3S:

52
C16H31NO3S
O 0.029 -2.734 0.437
H 0.479 5.585 0.138
C 0.611 -3.968 0.823
H -0.021 -4.440 1.584
C -0.831 1.890 1.376
H -1.401 -4.720 -0.932
S 0.806 1.011 -0.789
H 0.825 2.234 2.742
H -2.941 -1.428 -0.124
H -0.932 4.697 0.704
H -1.610 -0.891 0.891
O 0.141 2.031 -1.538
H 1.614 4.299 3.391
H -2.587 -3.584 -1.515
H 0.612 -1.188 -0.775
C 0.498 2.486 1.739
C 0.941 4.714 2.640
N 0.126 -0.405 -1.199
C -1.020 -2.146 -3.241
H -1.827 -0.175 -3.259
H -1.620 -2.526 -4.070
C -1.852 -1.393 -0.048
H 2.807 4.830 0.704
H 3.054 3.302 1.556
C -1.543 -3.673 -1.204
H -1.382 2.402 0.600
H 0.389 -3.115 -1.923
H -0.123 -1.714 -3.684
C 0.435 1.214 0.918
C 0.085 4.585 0.324
C -1.338 -0.544 -1.212
H 0.670 -4.647 -0.032
C -0.594 -3.320 -2.349
H 1.251 5.740 2.437
H 1.932 -3.018 2.226
H -1.429 1.400 2.131
H -0.465 -4.199 -2.981
O 2.216 0.815 -0.897
H 0.049 4.050 -0.620
C -1.827 -1.029 -2.580
C 1.990 -3.679 1.364
C -1.344 -2.822 0.055
H 0.747 0.318 1.441
C 2.413 3.821 0.841
H -1.745 0.458 -1.071
H 2.478 3.294 -0.108
C 0.974 3.887 1.350
H -0.066 4.740 3.060
H 2.478 -4.605 1.666
H 2.603 -3.199 0.602
H -1.888 -3.306 0.877
H -2.870 -1.334 -2.466

Harmonic vibrations (cm^-1): 13, 22, 41, 51, 59, 74, 98, 110, 128, 141, 147, 188, 206, 210, 235, 240, 244, 264, 271, 284, 300, 304, 328, 338, 357, 364, 374, 397, 417, 430, 454, 466, 490, 508, 525, 546, 606, 648, 652, 693, 701, 722, 753, 793, 824, 836, 848, 860, 865, 885, 904, 944, 949, 956, 958, 966, 977, 982, 999, 1009, 1025, 1046, 1052, 1059, 1070, 1077, 1085, 1109, 1128, 1131, 1151, 1169, 1170, 1182, 1191, 1200, 1219, 1222, 1233, 1240, 1242, 1264, 1284, 1306, 1308, 1318, 1331, 1357, 1359, 1368, 1373, 1384, 1390, 1398, 1400, 1404, 1405, 1410, 1412, 1413, 1416, 1439, 1443, 1473, 1481, 1488, 1488, 1489, 1492, 1494, 1494, 1501, 1506, 1509, 1514, 1514, 1515, 1532, 1534, 2977, 2996, 3022, 3028, 3028, 3034, 3035, 3039, 3040, 3043, 3048, 3049, 3070, 3076, 3078, 3084, 3088, 3095, 3098, 3098, 3099, 3107, 3126, 3129, 3129, 3133, 3137, 3155, 3158, 3231, 3512
Zero-point energy: 12.653 eV
Entropy at 298.15 K (vibrations below 60 cm^-1 counted as 60): 659.2 J/(mol K)
Rotational constants (GHz): 0.512, 0.166, 0.151

CCO[C@@H]1CCCC[C@H](O)C1, C9H18O2:

29
C9H18O2
H -2.971 -1.196 -1.071
H 1.138 -0.850 -0.514
H 1.900 1.028 2.395
C -0.065 0.116 0.961
C -1.451 0.493 0.459
C -1.658 0.475 -1.057
H -1.645 1.497 0.841
H -0.131 -0.004 2.050
O 0.756 1.261 0.705
H 2.843 2.690 0.003
C 2.725 2.523 1.072
H 2.618 0.380 0.914
H 3.712 2.522 1.533
C -2.059 -0.891 -1.594
H -2.493 1.153 -1.269
H 2.145 3.344 1.488
H -1.248 -2.334 0.645
H -2.192 -0.165 0.916
C 2.030 1.207 1.321
C 0.552 -1.150 0.357
H 1.250 -1.574 1.080
C -1.007 -1.986 -1.484
H 0.073 1.370 -1.149
O -0.517 0.932 -1.772
H -1.446 -2.914 -1.854
H 0.084 -3.185 -0.094
H -0.177 -1.745 -2.151
C -0.440 -2.228 -0.085
H -2.325 -0.770 -2.646

Harmonic vibrations (cm^-1): 54, 90, 113, 124, 173, 226, 250, 267, 294, 330, 374, 405, 420, 437, 448, 531, 574, 737, 743, 808, 822, 826, 864, 900, 932, 956, 974, 1004, 1045, 1059, 1074, 1100, 1123, 1147, 1158, 1186, 1190, 1208, 1233, 1255, 1280, 1286, 1308, 1333, 1350, 1367, 1376, 1389, 1392, 1404, 1411, 1414, 1417, 1441, 1469, 1476, 1485, 1490, 1494, 1503, 1504, 1509, 1534, 2977, 2987, 2995, 3021, 3024, 3033, 3035, 3045, 3050, 3052, 3071, 3071, 3082, 3086, 3095, 3130, 3136, 3760
Zero-point energy: 7.237 eV
Entropy at 298.15 K (vibrations below 60 cm^-1 counted as 60): 437.9 J/(mol K)
Rotational constants (GHz): 1.917, 0.707, 0.616

CCO[C@@H]1CCCC[C@H](OCC2CSC2)C1, C13H24O2S:

40
C13H24O2S
C -1.279 1.383 3.786
C -2.784 1.013 -4.107
H -1.297 0.527 -0.621
C 0.623 0.172 0.223
H -0.714 -2.704 -1.743
H 1.506 -3.653 -1.662
O -1.366 -0.448 -2.899
O 0.163 0.099 1.571
C 0.828 0.975 2.453
H 1.648 2.415 4.462
C 1.436 -2.567 -1.582
H -3.641 0.747 -3.491
H 0.110 -2.388 -3.258
H 0.853 1.221 -0.004
H 2.570 -2.675 0.221
H 2.546 -0.452 0.885
S -0.767 2.992 4.505
H -1.028 -1.126 -0.126
H -1.539 1.565 -2.442
H -2.756 0.343 -4.964
C 0.171 0.868 3.809
H 0.599 -0.057 -2.447
H -1.725 1.453 2.798
H -0.641 1.185 -3.916
H -1.944 0.846 4.457
C -1.508 0.896 -3.309
C -0.559 -0.274 -0.623
H 0.792 1.614 5.800
C 0.715 1.945 4.767
H -2.915 2.033 -4.465
H 0.751 2.008 2.088
H 0.858 -2.484 0.511
H 1.892 0.725 2.542
H 2.432 -0.272 -0.845
C 1.679 -2.154 -0.131
H 0.271 -0.153 4.175
C 0.106 -2.141 -2.196
C 1.896 -0.649 0.031
C -0.234 -0.665 -2.065
H 2.254 -2.163 -2.187

Harmonic vibrations (cm^-1): 19, 26, 53, 56, 75, 83, 105, 143, 161, 190, 212, 233, 247, 272, 278, 308, 352, 374, 406, 452, 459, 498, 514, 556, 588, 613, 700, 781, 794, 823, 827, 854, 865, 874, 885, 887, 927, 938, 948, 989, 1003, 1016, 1033, 1044, 1054, 1060, 1073, 1104, 1117, 1135, 1145, 1150, 1162, 1168, 1191, 1199, 1208, 1220, 1233, 1247, 1248, 1273, 1282, 1295, 1305, 1309, 1312, 1351, 1357, 1372, 1378, 1386, 1397, 1397, 1402, 1411, 1413, 1440, 1446, 1484, 1486, 1490, 1492, 1495, 1500, 1504, 1509, 1512, 1522, 1534, 2958, 2973, 2980, 2983, 3014, 3015, 3016, 3029, 3032, 3034, 3049, 3052, 3066, 3069, 3074, 3075, 3079, 3083, 3088, 3100, 3127, 3129, 3135, 3144
Zero-point energy: 9.766 eV
Entropy at 298.15 K (vibrations below 60 cm^-1 counted as 60): 562.9 J/(mol K)
Rotational constants (GHz): 0.687, 0.200, 0.163

CCO[C@@H]1CCCC[C@@H]1C(=O)OC, C10H18O3:

31
C10H18O3
H -0.475 -4.331 0.945
C -1.210 1.683 -0.535
C -0.320 0.593 2.044
H -0.997 2.089 -1.525
H 0.429 2.696 0.409
H -1.149 -0.377 -1.176
H 0.929 -3.770 0.024
O -0.696 -2.481 0.026
H 2.910 0.030 -3.166
C -0.883 -0.315 0.958
H -1.989 1.952 2.113
H 0.731 1.071 -2.551
C -0.292 -1.704 1.049
H -0.545 -4.294 -0.840
O 0.434 -2.098 1.924
H 3.060 0.975 -1.678
H -0.487 2.636 2.709
C -0.909 1.994 1.935
H -0.520 0.157 3.022
H 2.961 -0.785 -1.596
C -0.648 2.587 0.555
C -0.658 0.264 -0.438
H 0.627 -0.695 -2.494
C 2.601 0.095 -2.124
H -2.299 1.628 -0.446
H -1.965 -0.422 1.093
H -1.088 3.582 0.474
C 1.097 0.181 -2.030
O 0.746 0.228 -0.660
H 0.764 0.636 1.932
C -0.157 -3.806 0.047

Harmonic vibrations (cm^-1): 36, 47, 55, 96, 101, 147, 161, 184, 202, 251, 263, 282, 322, 336, 370, 441, 465, 477, 526, 621, 693, 776, 809, 824, 834, 867, 899, 923, 927, 940, 1008, 1024, 1053, 1065, 1092, 1098, 1121, 1155, 1164, 1182, 1185, 1190, 1211, 1221, 1247, 1279, 1286, 1308, 1333, 1341, 1359, 1372, 1378, 1394, 1396, 1409, 1414, 1447, 1478, 1483, 1490, 1492, 1495, 1496, 1506, 1508, 1510, 1533, 1799, 2988, 3013, 3021, 3023, 3025, 3037, 3039, 3049, 3059, 3063, 3078, 3080, 3088, 3109, 3129, 3135, 3144, 3175
Zero-point energy: 7.479 eV
Entropy at 298.15 K (vibrations below 60 cm^-1 counted as 60): 493.0 J/(mol K)
Rotational constants (GHz): 0.904, 0.677, 0.468

CCO[C@@H]1CCCC[C@H]1C(F)(F)F, C9H15F3O:

28
C9H15F3O
H -0.788 0.232 -2.538
H 1.150 -2.864 -1.578
H -0.473 -2.208 -1.692
H 1.711 -1.207 0.202
H 2.107 -0.701 -2.298
C 1.043 -0.892 -2.459
C 0.263 0.406 -2.289
H 0.377 0.196 4.043
H -1.928 0.017 2.039
H -1.334 0.029 4.457
F -1.771 1.983 -0.722
H 1.382 1.187 -0.608
O 0.010 0.369 1.445
C 0.567 -1.949 -1.472
C 0.348 0.931 -0.852
C 0.668 -1.422 -0.047
F -0.202 3.050 -1.743
H -0.751 1.503 3.669
H -1.189 -0.337 -0.072
F -0.170 2.898 0.393
H 0.935 -1.248 -3.484
C -0.904 -0.194 2.368
C -0.129 -0.136 0.133
C -0.447 2.217 -0.717
H 0.313 -2.166 0.666
H 0.632 1.163 -2.976
C -0.637 0.422 3.719
H -0.785 -1.281 2.413

Harmonic vibrations (cm^-1): 34, 46, 63, 86, 125, 178, 221, 244, 256, 277, 306, 329, 372, 424, 439, 468, 500, 554, 580, 586, 700, 802, 824, 843, 865, 888, 912, 933, 975, 994, 1065, 1074, 1086, 1118, 1122, 1138, 1159, 1164, 1188, 1196, 1214, 1249, 1281, 1284, 1288, 1309, 1328, 1350, 1368, 1376, 1385, 1388, 1397, 1411, 1426, 1448, 1492, 1492, 1495, 1501, 1509, 1512, 1533, 2986, 2994, 3023, 3027, 3028, 3035, 3036, 3051, 3061, 3084, 3086, 3092, 3112, 3131, 3138
Zero-point energy: 6.451 eV
Entropy at 298.15 K (vibrations below 60 cm^-1 counted as 60): 475.0 J/(mol K)
Rotational constants (GHz): 0.853, 0.728, 0.438